# Calculated bonds broken and formed (isolated molecules, 298.15 K, bond dissociation enthalpies in kJ/mol, from a machine-learned potential, ±2 kJ/mol)

O=NC(CF)CCF + OO -> OCF + O=NC(O)CCF
Broken: C-C in O=NC(CF)CCF 250.8, O-O in OO 209.5
Formed: C-O in OCF 431.5, C-O in O=NC(O)CCF 294.0
ΔH = 460.3 - 725.5 = -265.2 kJ/mol